# Reaction enthalpies from bond strengths (calculated, gas phase, 298.15 K, bond dissociation enthalpies in kJ/mol, machine-learned potential, ±3 kJ/mol)

C=Cc1cc2ccc(C(C)C)cc2o1 + N → CC(C)N + C=Cc1cc2ccccc2o1: ΔH 38.4 kJ/mol
  broken: C-C in C=Cc1cc2ccc(C(C)C)cc2o1 422.5, N-H in N 448.6
  formed: C-N in CC(C)N 359.6, C-H in C=Cc1cc2ccccc2o1 473.1